Computed bond dissociation enthalpies (gas phase, 298.15 K, machine-learned potential, ±1.8 kJ/mol)

**CC1(Cl)OCCO1**

bond: radicals formed, bond dissociation enthalpy (kJ/mol)
C-H: [CH2]C1(Cl)OCCO1 + [H], 434
C-H: CC1(Cl)O[CH]CO1 + [H], 405
C-C: [CH3] + Cl[C]1OCCO1, 390
C-Cl: C[C]1OCCO1 + [Cl], 357

**CC1(F)OCCO1**

C-F: C[C]1OCCO1 + [F], 513
C-H: [CH2]C1(F)OCCO1 + [H], 441
C-C: [CH3] + F[C]1OCCO1, 409
C-H: CC1(F)O[CH]CO1 + [H], 404

**CC1(O)OCCO1**

O-H: CC1([O])OCCO1 + [H], 459
C-H: [CH2]C1(O)OCCO1 + [H], 438
C-O: C[C]1OCCO1 + [OH], 425
C-H: CC1(O)O[CH]CO1 + [H], 398
C-C: [CH3] + O[C]1OCCO1, 386